Dissociation curves (calculated, gas phase, molecules kept rigid in the shapes that they have in contact, zero with the same shapes far apart, ±0.1 kcal/mol):

**C=CC[C@@H](C)Br and C=O (formaldehyde), C···C**

{"distance_angstrom": 3.19, "interaction_energy_kcal_per_mol": -1.5}
{"distance_angstrom": 3.39, "interaction_energy_kcal_per_mol": -2.6}
{"distance_angstrom": 3.59, "interaction_energy_kcal_per_mol": -2.9}
{"distance_angstrom": 3.79, "interaction_energy_kcal_per_mol": -2.7}
{"distance_angstrom": 3.99, "interaction_energy_kcal_per_mol": -2.4}
{"distance_angstrom": 4.29, "interaction_energy_kcal_per_mol": -1.9}
{"distance_angstrom": 4.59, "interaction_energy_kcal_per_mol": -1.5}
{"distance_angstrom": 5.09, "interaction_energy_kcal_per_mol": -0.9}
{"distance_angstrom": 5.59, "interaction_energy_kcal_per_mol": -0.6}
{"distance_angstrom": 6.59, "interaction_energy_kcal_per_mol": -0.3}
{"distance_angstrom": 7.59, "interaction_energy_kcal_per_mol": -0.2}
{"distance_angstrom": 9.59, "interaction_energy_kcal_per_mol": -0.1}

**CSNC(=O)O and COC=O (methyl formate), H···O**

{"distance_angstrom": 1.55, "interaction_energy_kcal_per_mol": -2.3}
{"distance_angstrom": 1.75, "interaction_energy_kcal_per_mol": -6.1}
{"distance_angstrom": 1.95, "interaction_energy_kcal_per_mol": -6.9}
{"distance_angstrom": 2.15, "interaction_energy_kcal_per_mol": -6.4}
{"distance_angstrom": 2.35, "interaction_energy_kcal_per_mol": -5.6}
{"distance_angstrom": 2.65, "interaction_energy_kcal_per_mol": -4.2}
{"distance_angstrom": 2.95, "interaction_energy_kcal_per_mol": -3.1}
{"distance_angstrom": 3.45, "interaction_energy_kcal_per_mol": -1.9}
{"distance_angstrom": 3.95, "interaction_energy_kcal_per_mol": -1.2}
{"distance_angstrom": 4.95, "interaction_energy_kcal_per_mol": -0.5}
{"distance_angstrom": 5.95, "interaction_energy_kcal_per_mol": -0.3}
{"distance_angstrom": 7.95, "interaction_energy_kcal_per_mol": -0.1}

**C#CCC and Nc1ccccc1 (aniline), C···N**

{"distance_angstrom": 3.01, "interaction_energy_kcal_per_mol": -2.6}
{"distance_angstrom": 3.21, "interaction_energy_kcal_per_mol": -4.7}
{"distance_angstrom": 3.41, "interaction_energy_kcal_per_mol": -5.2}
{"distance_angstrom": 3.61, "interaction_energy_kcal_per_mol": -4.9}
{"distance_angstrom": 3.81, "interaction_energy_kcal_per_mol": -4.3}
{"distance_angstrom": 4.11, "interaction_energy_kcal_per_mol": -3.4}
{"distance_angstrom": 4.41, "interaction_energy_kcal_per_mol": -2.6}
{"distance_angstrom": 4.91, "interaction_energy_kcal_per_mol": -1.6}
{"distance_angstrom": 5.41, "interaction_energy_kcal_per_mol": -1.0}
{"distance_angstrom": 6.41, "interaction_energy_kcal_per_mol": -0.4}
{"distance_angstrom": 7.41, "interaction_energy_kcal_per_mol": -0.2}
{"distance_angstrom": 9.41, "interaction_energy_kcal_per_mol": -0.1}

**OC1CCC1 and COC (dimethyl ether), H···O**

{"distance_angstrom": 1.47, "interaction_energy_kcal_per_mol": -1.4}
{"distance_angstrom": 1.67, "interaction_energy_kcal_per_mol": -5.6}
{"distance_angstrom": 1.87, "interaction_energy_kcal_per_mol": -6.5}
{"distance_angstrom": 2.07, "interaction_energy_kcal_per_mol": -6.1}
{"distance_angstrom": 2.27, "interaction_energy_kcal_per_mol": -5.2}
{"distance_angstrom": 2.57, "interaction_energy_kcal_per_mol": -3.9}
{"distance_angstrom": 2.87, "interaction_energy_kcal_per_mol": -2.8}
{"distance_angstrom": 3.37, "interaction_energy_kcal_per_mol": -1.7}
{"distance_angstrom": 3.87, "interaction_energy_kcal_per_mol": -1.0}
{"distance_angstrom": 4.87, "interaction_energy_kcal_per_mol": -0.5}
{"distance_angstrom": 5.87, "interaction_energy_kcal_per_mol": -0.2}
{"distance_angstrom": 7.87, "interaction_energy_kcal_per_mol": -0.1}

**F/C=C/C1CC1 and C (methane), C···C**

{"distance_angstrom": 3.40, "interaction_energy_kcal_per_mol": -0.7}
{"distance_angstrom": 3.60, "interaction_energy_kcal_per_mol": -1.2}
{"distance_angstrom": 3.80, "interaction_energy_kcal_per_mol": -1.3}
{"distance_angstrom": 4.00, "interaction_energy_kcal_per_mol": -1.2}
{"distance_angstrom": 4.20, "interaction_energy_kcal_per_mol": -1.1}
{"distance_angstrom": 4.50, "interaction_energy_kcal_per_mol": -0.9}
{"distance_angstrom": 4.80, "interaction_energy_kcal_per_mol": -0.6}
{"distance_angstrom": 5.30, "interaction_energy_kcal_per_mol": -0.4}
{"distance_angstrom": 5.80, "interaction_energy_kcal_per_mol": -0.2}
{"distance_angstrom": 6.80, "interaction_energy_kcal_per_mol": -0.1}
{"distance_angstrom": 7.80, "interaction_energy_kcal_per_mol": 0.0}
{"distance_angstrom": 9.80, "interaction_energy_kcal_per_mol": 0.0}

**Br (hydrogen bromide) and Cc1ccccc1 (toluene), Br···C**

{"distance_angstrom": 3.48, "interaction_energy_kcal_per_mol": -2.4}
{"distance_angstrom": 3.68, "interaction_energy_kcal_per_mol": -3.9}
{"distance_angstrom": 3.88, "interaction_energy_kcal_per_mol": -4.3}
{"distance_angstrom": 4.08, "interaction_energy_kcal_per_mol": -4.1}
{"distance_angstrom": 4.28, "interaction_energy_kcal_per_mol": -3.6}
{"distance_angstrom": 4.58, "interaction_energy_kcal_per_mol": -2.9}
{"distance_angstrom": 4.88, "interaction_energy_kcal_per_mol": -2.2}
{"distance_angstrom": 5.38, "interaction_energy_kcal_per_mol": -1.4}
{"distance_angstrom": 5.88, "interaction_energy_kcal_per_mol": -0.9}
{"distance_angstrom": 6.88, "interaction_energy_kcal_per_mol": -0.4}
{"distance_angstrom": 7.88, "interaction_energy_kcal_per_mol": -0.2}
{"distance_angstrom": 9.88, "interaction_energy_kcal_per_mol": -0.1}